# Conformers, computed (gas phase, atoms numbered as in the SMILES, hydrogens last, ±0.1 kcal/mol)

## COC/C=C/C(=O)CCF

conformer,shape,energy above the lowest (kcal/mol)
1,C1-O2-C3-C4 -180°; O2-C3-C4-C5 1°; C4-C5-C6-O7 0°; C5-C6-C8-C9 180°; C6-C8-C9-F10 -180°,0.00
2,C1-O2-C3-C4 -178°; O2-C3-C4-C5 -131°; C4-C5-C6-O7 -179°; C5-C6-C8-C9 -178°; C6-C8-C9-F10 -179°,0.92
3,C1-O2-C3-C4 71°; O2-C3-C4-C5 -126°; C4-C5-C6-O7 -179°; C5-C6-C8-C9 -179°; C6-C8-C9-F10 -180°,0.93
4,C1-O2-C3-C4 -83°; O2-C3-C4-C5 -9°; C4-C5-C6-O7 -3°; C5-C6-C8-C9 -179°; C6-C8-C9-F10 180°,0.95
5,C1-O2-C3-C4 -178°; O2-C3-C4-C5 3°; C4-C5-C6-O7 -168°; C5-C6-C8-C9 -99°; C6-C8-C9-F10 70°,1.13

## COC/C=C\C(=O)CCF

conformer,shape,energy above the lowest (kcal/mol)
1,C1-O2-C3-C4 -180°; O2-C3-C4-C5 179°; C4-C5-C6-O7 1°; C5-C6-C8-C9 179°; C6-C8-C9-F10 180°,0.00
2,C1-O2-C3-C4 179°; O2-C3-C4-C5 -174°; C4-C5-C6-O7 -6°; C5-C6-C8-C9 -180°; C6-C8-C9-F10 -180°,0.05
3,C1-O2-C3-C4 -180°; O2-C3-C4-C5 -177°; C4-C5-C6-O7 -4°; C5-C6-C8-C9 102°; C6-C8-C9-F10 -66°,0.93
4,C1-O2-C3-C4 -180°; O2-C3-C4-C5 174°; C4-C5-C6-O7 7°; C5-C6-C8-C9 -92°; C6-C8-C9-F10 66°,1.00

## NCC(=O)NCc1ccc(N)cc1

conformer,shape,energy above the lowest (kcal/mol)
1,H14-N1-C2-C3 156°; N1-C2-C3-O4 164°; C2-C3-N5-C6 178°; C3-N5-C6-C7 -92°; N5-C6-C7-C8 -106°; hydrogen bond N5-H···N1 2.17 Å,0.00
2,H14-N1-C2-C3 -156°; N1-C2-C3-O4 -169°; C2-C3-N5-C6 173°; C3-N5-C6-C7 -89°; N5-C6-C7-C8 -102°,0.01
3,H14-N1-C2-C3 -83°; N1-C2-C3-O4 168°; C2-C3-N5-C6 -174°; C3-N5-C6-C7 90°; N5-C6-C7-C8 106°,0.06
4,H14-N1-C2-C3 -158°; N1-C2-C3-O4 -163°; C2-C3-N5-C6 -177°; C3-N5-C6-C7 91°; N5-C6-C7-C8 103°; hydrogen bond N5-H···N1 2.17 Å,0.12
5,H14-N1-C2-C3 -158°; N1-C2-C3-O4 -167°; C2-C3-N5-C6 177°; C3-N5-C6-C7 167°; N5-C6-C7-C8 103°,0.84